Calculated conformers of C#CCC(=C)/C=C/OC (isolated molecules, atoms numbered as in the SMILES, hydrogens last, machine-learned potential, ±0.1 kcal/mol)

conformer: shape, relative energy (kcal/mol)
- 1: C2-C3-C4-C5 0°; C3-C4-C6-C7 0°; C6-C7-O8-C9 0°, 0.00
- 2: C2-C3-C4-C5 -113°; C3-C4-C6-C7 0°; C6-C7-O8-C9 0°, 0.39
- 3: C2-C3-C4-C5 1°; C3-C4-C6-C7 0°; C6-C7-O8-C9 -169°, 1.95
- 4: C2-C3-C4-C5 -114°; C3-C4-C6-C7 -2°; C6-C7-O8-C9 167°, 2.10
- 5: C2-C3-C4-C5 2°; C3-C4-C6-C7 -139°; C6-C7-O8-C9 2°, 2.11